Calculated reaction enthalpies from bond strengths (isolated molecules, 298.15 K, bond dissociation enthalpies in kJ/mol, ±1.9 kJ/mol)

CC(N)(O)CC#N + methane (C) -> CCC(N)(O)CC#N + hydrogen ([H][H])
Broken: C-H in CC(N)(O)CC#N 434.5, C-H in methane (C) 438.0
Formed: C-C in CCC(N)(O)CC#N 381.2, H-H in hydrogen ([H][H]) 435.4
ΔH = 872.5 - 816.6 = 55.9 kJ/mol

CC(N)(O)CCl + hydrogen peroxide (OO) -> water (O) + NC(O)(CO)CCl
Broken: H-C in CC(N)(O)CCl 432.0, O-O in hydrogen peroxide (OO) 209.5
Formed: H-O in water (O) 496.4, C-O in NC(O)(CO)CCl 407.5
ΔH = 641.5 - 903.9 = -262.4 kJ/mol